Conformers of CO/C(COC(F)(F)F)=N\CN (computed, gas phase, atoms numbered as in the SMILES, hydrogens last, ±0.1 kcal/mol)

conformer,shape,relative energy (kcal/mol)
1,C1-O2-C3-C4 -3°; O2-C3-C4-O5 -66°; C3-C4-O5-C6 168°; C4-O5-C6-F7 -64°; C3-N10-C11-N12 -177°,0.00
2,C1-O2-C3-C4 11°; O2-C3-C4-O5 58°; C3-C4-O5-C6 73°; C4-O5-C6-F7 53°; C3-N10-C11-N12 179°,0.37
3,C1-O2-C3-C4 -4°; O2-C3-C4-O5 58°; C3-C4-O5-C6 69°; C4-O5-C6-F7 53°; C3-N10-C11-N12 -178°,0.42
4,C1-O2-C3-C4 -1°; O2-C3-C4-O5 60°; C3-C4-O5-C6 66°; C4-O5-C6-F7 -70°; C3-N10-C11-N12 -177°,0.46
5,C1-O2-C3-C4 -5°; O2-C3-C4-O5 66°; C3-C4-O5-C6 -169°; C4-O5-C6-F7 -177°; C3-N10-C11-N12 -169°,2.47